Geometry, calculated (gas phase, Å, at the energy minimum)

37
C14H17ClN2O2S
H 1.6308 -1.9154 2.6158
Cl 2.8873 2.1336 -1.7244
H 2.2285 -0.1033 -1.6283
C 1.9079 0.6818 0.3386
H -0.2615 -1.0025 -1.6013
S -0.6347 -2.4433 1.0383
H -1.1237 2.2237 -3.7585
H 1.5976 -1.4068 0.1262
C 0.5480 0.9683 -3.3100
C 0.9739 2.7950 1.6742
H -4.6136 -3.8731 3.0479
C -3.8823 -3.1331 2.7816
C 2.0419 -1.0046 2.1846
N -3.8785 -1.8818 3.0597
H 3.1086 -1.1540 2.0229
H -1.0166 1.1725 0.3922
O -2.8058 -3.5348 2.0567
C 1.3385 -0.6513 0.8768
C 1.3923 1.8494 1.0550
O 1.1056 0.0318 -3.8375
H -0.4172 -0.3256 2.0919
N -2.7032 -1.3637 2.4846
H 2.9817 0.6421 0.5403
H 0.4449 3.0026 -3.8825
H -1.4988 0.1610 -1.9968
C -2.1216 -2.3704 1.9187
C -0.1875 -0.6674 1.0826
C 1.8050 0.7973 -1.1861
C -0.6199 0.0034 -1.3677
H -2.0721 -0.2007 0.2163
H 0.0900 2.0317 -1.4918
C 0.4339 1.0382 -1.7886
H -0.0667 1.8598 -5.1529
H 0.6088 3.6338 2.2137
C -0.0949 2.0774 -4.0902
C -1.0400 0.1235 0.0933
H 1.9133 -0.1951 2.9044

Structure: C#C[C@H]1[C@@H](C)[C@H](Sc2nnco2)CC[C@H](C(C)=O)[C@H]1Cl

33
C8H15N3O5S2
N 0.9631 0.1700 0.0021
C 1.7402 1.2277 0.3858
C -0.9251 -1.3643 0.2005
C -1.0218 -0.8324 -1.9685
H 3.3492 0.5258 -0.8772
H -2.2232 1.9953 3.1543
N -0.0542 0.6049 -4.0751
H -1.9971 -0.9853 -2.4414
C -0.2174 -2.1275 1.2850
H -2.0035 -1.3564 0.3761
O 1.3237 2.2171 0.9693
O -0.6745 -1.8779 -1.1043
H 0.0470 1.4121 -3.4762
C -1.5221 1.2050 3.4176
S -0.2764 -1.1206 2.8118
H 1.3822 -0.4403 -0.6867
H -0.6895 -3.0921 1.4508
H -0.8904 0.6098 -4.6399
H -1.8606 0.7218 4.3311
H -0.5431 1.6494 3.5954
O -0.1272 -1.8466 -4.2287
H 0.8271 -2.2747 1.0200
C -0.4754 0.0835 0.0698
H -2.4177 -0.2639 2.1464
O 1.5024 -0.7187 -2.7106
S 0.2112 -0.8074 -3.3175
C -1.4454 0.2067 2.2812
H 3.6749 2.0221 0.0377
O -1.0103 0.3726 -1.2616
N -1.0642 0.9002 1.0607
H -0.4444 1.6794 1.2631
C 3.2017 1.0465 0.0675
H 3.6609 0.4583 0.8616

Structure: CC(=O)N[C@]12N[C@H](C)SC[C@@H]1O[C@H](S(N)(=O)=O)O2

26
C8H6F3N4O4P
C -0.8765 -0.4010 1.6831
C 1.8224 1.0014 1.2528
H 0.0039 -2.0187 -1.8502
H -2.0678 0.9730 -0.6012
O -0.6533 -1.2100 0.6530
C -2.5618 0.3633 -2.5521
N 1.6089 -0.6889 4.2682
C 4.0365 2.8244 -0.4916
O -1.8609 0.2537 1.8761
N 1.4795 0.2295 2.3725
F -2.1648 -0.4738 -3.5242
N 2.2855 0.0199 3.4560
H -0.7405 -3.4240 -1.0485
H 4.4502 3.4308 -1.2574
H -0.6911 0.3952 -1.5545
F -3.8571 0.1152 -2.3287
C 3.5598 2.1430 0.3692
N 0.3523 -0.9710 3.7771
F -2.4727 1.6016 -3.0456
C -1.7358 0.2113 -1.3061
C 0.2964 -0.3940 2.6136
O 3.1111 1.3930 1.3620
H -1.5217 -2.7013 -2.4573
C -0.9369 -2.4858 -1.5645
P -1.9329 -1.4302 -0.4709
O 1.0672 1.2435 0.3694

Structure: C#COC(=O)n1nnnc1C(=O)O[P@](C)CC(F)(F)F

19
C6H5N3O3S2
C -2.7608 0.2467 0.6464
N 0.7269 0.6747 1.3966
O 3.0832 0.5837 0.7550
H -3.7707 0.3626 0.3011
H 0.9105 1.6684 1.3881
C -1.1873 -0.8551 1.6860
N 1.1512 1.2025 -1.6530
S 0.7125 0.9408 -3.1931
C -0.6258 0.2963 1.2393
N 0.7964 -0.6806 -3.2234
C -1.6532 1.0198 0.5500
C 1.1712 -1.0723 -2.0170
S 1.8747 -0.1369 0.5624
H -0.7941 -1.6981 2.2212
O -2.4921 -0.8998 1.3223
H -1.5665 1.9743 0.0614
O 1.7541 -1.5225 0.8615
C 1.3776 0.0111 -1.1288
H 1.2925 -2.1157 -1.7759

Structure: O=S(=O)(Nc1ccoc1)c1cnsn1